Geometry of CO[C@H]1CCNC[C@@H]1S(=O)(=O)Nc1cc(Cl)cc(Cl)c1, C12H16Cl2N2O3S (calculated, isolated molecules, Å, at the energy minimum):

Rotational constants (GHz): 0.352, 0.173, 0.147

36
C12H16Cl2N2O3S
C 2.86 0.62 1.60
O 1.71 0.36 0.82
C 0.60 1.17 1.19
C 0.72 2.59 0.63
C -0.54 3.38 0.94
N -1.69 2.69 0.39
C -1.88 1.39 1.01
C -0.67 0.52 0.68
S -0.89 -1.11 1.38
O -2.21 -1.55 1.06
O -0.41 -1.09 2.72
N 0.17 -2.08 0.54
C -0.02 -2.28 -0.85
C -1.14 -2.98 -1.31
C -1.28 -3.17 -2.67
Cl -2.66 -4.03 -3.26
C -0.34 -2.71 -3.59
C 0.76 -2.02 -3.10
Cl 1.94 -1.42 -4.21
C 0.93 -1.79 -1.74
H 3.63 -0.08 1.27
H 3.23 1.63 1.46
H 2.65 0.45 2.66
H 0.54 1.21 2.29
H 1.59 3.09 1.05
H 0.85 2.52 -0.45
H -0.48 4.37 0.50
H -0.62 3.51 2.03
H -2.53 3.24 0.50
H -1.98 1.45 2.11
H -2.78 0.92 0.62
H -0.62 0.39 -0.41
H 1.10 -1.74 0.76
H -1.87 -3.36 -0.61
H -0.47 -2.88 -4.65
H 1.78 -1.22 -1.38